**Calculated conformers (isolated molecules, atoms numbered as in the SMILES, hydrogens last, ±0.1 kcal/mol)**

S[C@H]1C[C@H]1/C=C\[C@H]1CO1:

conformer	shape	ΔE (kcal/mol)
1	H10-S1-C2-C3 -144°; C3-C4-C5-C6 -140°; C5-C6-C7-C8 148°	0.00
2	H10-S1-C2-C3 71°; C3-C4-C5-C6 -141°; C5-C6-C7-C8 149°	0.68
3	H10-S1-C2-C3 74°; C3-C4-C5-C6 -153°; C5-C6-C7-C8 -74°	1.44
4	H10-S1-C2-C3 -145°; C3-C4-C5-C6 -54°; C5-C6-C7-C8 147°	1.53
5	H10-S1-C2-C3 76°; C3-C4-C5-C6 -157°; C5-C6-C7-C8 -53°	1.55

S[C@H]1C[C@@H]1/C=C/Oc1ccccc1:

conformer	shape	ΔE (kcal/mol)
1	H14-S1-C2-C3 71°; C3-C4-C5-C6 145°; C5-C6-O7-C8 -150°; C6-O7-C8-C9 26°	0.00
2	H14-S1-C2-C3 -144°; C3-C4-C5-C6 21°; C5-C6-O7-C8 -148°; C6-O7-C8-C9 26°	0.34
3	H14-S1-C2-C3 -145°; C3-C4-C5-C6 -103°; C5-C6-O7-C8 -151°; C6-O7-C8-C9 -156°	0.79
4	H14-S1-C2-C3 -145°; C3-C4-C5-C6 -98°; C5-C6-O7-C8 150°; C6-O7-C8-C9 -27°	0.87

S/C=C\[C@H]1C[C@H]1C1CC1:

conformer	shape	ΔE (kcal/mol)
1	H10-S1-C2-C3 11°; C2-C3-C4-C5 -153°; C5-C6-C7-C8 -109°	0.00
2	H10-S1-C2-C3 -8°; C2-C3-C4-C5 78°; C5-C6-C7-C8 -63°	0.22
3	H10-S1-C2-C3 -5°; C2-C3-C4-C5 72°; C5-C6-C7-C8 -115°	0.33
4	H10-S1-C2-C3 -168°; C2-C3-C4-C5 -164°; C5-C6-C7-C8 -117°	0.43
5	H10-S1-C2-C3 175°; C2-C3-C4-C5 81°; C5-C6-C7-C8 9°	0.67